Relaxed molecules: calculated positions (Å); atoms in no particular order

atom x y z
C1 2.028 -2.182 -2.099
H2 2.781 -2.955 -1.986
H3 -1.459 1.695 3.350
C4 -0.441 -0.936 0.347
C5 -1.570 1.217 2.389
H6 1.849 0.441 -0.548
C7 -0.497 1.450 1.366
C8 0.784 0.366 -0.763
H9 2.521 -1.231 -2.329
H10 -2.014 0.234 2.415
H11 1.366 -2.441 -2.931
H12 -0.309 -1.264 -1.826
H13 0.297 2.133 1.635
H14 -2.496 1.666 0.427
O15 1.312 -2.108 -0.887
H16 0.514 1.063 -1.558
C17 -0.108 0.360 0.465
C18 -1.865 2.079 1.199
H19 -1.946 3.144 1.345
C20 0.318 -1.120 -0.937
H21 -1.060 -1.611 0.921

SMILES: CO[C@H]1C=C(C2CC2)C1

atom x y z
H1 -2.341 -0.428 2.662
C2 -0.538 -1.173 0.754
H3 0.017 0.197 2.271
C4 1.640 -0.520 -1.944
H5 -2.806 0.355 1.148
O6 1.839 -1.282 -2.869
H7 0.292 1.977 -1.401
H8 -0.103 -2.353 -0.927
H9 -2.167 1.320 2.485
H10 -0.796 -2.036 1.357
H11 3.585 -0.153 -1.485
C12 -0.666 0.167 1.414
H13 2.442 0.645 -0.450
H14 -0.393 2.289 0.875
H15 -0.395 -0.284 -2.333
C16 0.075 1.111 -0.786
C17 -0.162 -1.356 -0.511
C18 -2.083 0.367 1.962
C19 0.224 -0.233 -1.433
N20 2.640 0.105 -1.272
C21 -0.302 1.283 0.482

SMILES: C[C@@H]1C=C[C@@H](C(N)=O)C=C1

atom x y z
H1 0.479 2.399 -3.177
H2 -2.171 -1.919 1.157
B3 0.519 1.161 -1.677
H4 -1.288 0.433 0.308
O5 -0.049 -1.931 -0.649
C6 -0.275 0.307 0.690
O7 1.320 -1.644 1.395
O8 0.622 2.407 -2.228
S9 0.088 -1.428 0.699
H10 1.744 0.657 0.092
C11 0.765 1.113 -0.102
H12 -1.033 -3.192 1.677
O13 0.753 2.420 0.472
O14 0.232 0.104 -2.459
H15 -0.236 0.628 1.731
H16 0.162 -0.734 -1.975
H17 0.785 3.048 -0.254
C18 -1.224 -2.122 1.649
H19 -1.193 -1.707 2.652

SMILES: CS(=O)(=O)C[C@H](O)B(O)O

atom x y z
C1 0.814 1.950 -0.244
H2 1.892 3.239 -1.687
C3 -0.234 1.585 -1.268
H4 -1.375 -1.680 2.379
H5 -0.554 -4.015 2.739
C6 -0.880 0.358 -3.249
H7 -0.478 -1.286 3.859
C8 0.728 -1.290 1.936
H9 0.875 -3.385 3.578
H10 0.222 -2.951 0.612
C11 -2.171 0.866 -3.151
C12 -2.494 1.733 -2.115
C13 -1.528 2.092 -1.180
C14 1.118 0.872 0.759
C15 0.153 -3.191 2.786
H16 1.978 1.061 1.394
C17 -0.411 -1.757 2.881
H18 1.603 -1.003 2.520
C19 2.066 2.422 -0.963
H20 1.083 0.305 -2.381
C21 0.422 -0.254 0.917
H22 -3.496 2.132 -2.032
H23 -2.921 0.588 -3.879
C24 0.858 -2.766 1.479
H25 -0.623 -0.315 -4.054
H26 -1.780 2.766 -0.371
H27 1.857 -3.145 1.277
C28 0.082 0.713 -2.311
O29 3.171 1.971 -0.791
H30 0.453 2.840 0.290
H31 -0.430 -0.452 0.272

SMILES: O=C[C@H](/C=C/C1CCC1)c1ccccc1